Calculated electron affinities of radicals (isolated molecules, 298.15 K, from a machine-learned potential, ±2 kJ/mol):

radical: anion | electron affinity (kJ/mol)
CC(C)CCCCCC[NH]: CC(C)CCCCCC[NH-] | 81
CC(C)CCCC[CH]C#N: CC(C)CCCC[CH-]C#N | 142
CC(C)(C)CCCCCC[O]: CC(C)(C)CCCCCC[O-] | 197
CC(C)(C)CCCC[CH]S(C)(=O)=O: CC(C)(C)CCCC[CH-]S(C)(=O)=O | 198
CC(C)(C)CCCCC[S]: CC(C)(C)CCCCC[S-] | 200
[CH2]S(=O)(=O)CCCCCC(C)(C)C: [CH2-]S(=O)(=O)CCCCCC(C)(C)C | 215